## Computed conformers (gas phase, atoms numbered as in the SMILES, hydrogens last, ±0.1 kcal/mol)

### C#Cc1ccc(C(=O)c2nc(S(C)(=O)=O)ccc2Br)cc1

conformer,shape,relative energy (kcal/mol)
1,C5-C6-C7-O8 5°; C6-C7-C9-N10 59°; N10-C11-S12-C13 52°,0.00
2,C5-C6-C7-O8 176°; C6-C7-C9-N10 -62°; N10-C11-S12-C13 -50°,0.01
3,C5-C6-C7-O8 -7°; C6-C7-C9-N10 -54°; N10-C11-S12-C13 -51°,0.01

### CCC[C@H](O)[C@H](O)[C@H]1CO1

conformer,shape,relative energy (kcal/mol)
1,C1-C2-C3-C4 -179°; C2-C3-C4-O5 -65°; C3-C4-O5-H19 -174°; C3-C4-C6-O7 176°; C4-C6-O7-H21 -161°; hydrogen bond O5-H···O7 2.23 Å; hydrogen bond O7-H···O10 2.13 Å,0.00
2,C1-C2-C3-C4 174°; C2-C3-C4-O5 -177°; C3-C4-O5-H19 -174°; C3-C4-C6-O7 175°; C4-C6-O7-H21 -161°; hydrogen bond O5-H···O7 2.21 Å; hydrogen bond O7-H···O10 2.13 Å,0.56
3,C1-C2-C3-C4 68°; C2-C3-C4-O5 -76°; C3-C4-O5-H19 -171°; C3-C4-C6-O7 175°; C4-C6-O7-H21 -161°; hydrogen bond O5-H···O7 2.19 Å; hydrogen bond O7-H···O10 2.13 Å,1.36
4,C1-C2-C3-C4 -63°; C2-C3-C4-O5 -54°; C3-C4-O5-H19 -76°; C3-C4-C6-O7 64°; C4-C6-O7-H21 -177°,1.47

### CCC[C@H](O)[C@@H](O)[C@H]1CO1

conformer,shape,relative energy (kcal/mol)
1,C1-C2-C3-C4 -62°; C2-C3-C4-O5 -57°; C3-C4-O5-H19 -177°; C3-C4-C6-O7 71°; C4-C6-O7-H21 31°; hydrogen bond O5-H···O10 2.06 Å; hydrogen bond O7-H···O5 2.12 Å,0.00
2,C1-C2-C3-C4 174°; C2-C3-C4-O5 -173°; C3-C4-O5-H19 -177°; C3-C4-C6-O7 69°; C4-C6-O7-H21 32°; hydrogen bond O5-H···O10 2.04 Å; hydrogen bond O7-H···O5 2.12 Å,0.04
3,C1-C2-C3-C4 -180°; C2-C3-C4-O5 -61°; C3-C4-O5-H19 -169°; C3-C4-C6-O7 175°; C4-C6-O7-H21 -180°; hydrogen bond O5-H···O7 2.17 Å,0.58
4,C1-C2-C3-C4 -176°; C2-C3-C4-O5 60°; C3-C4-O5-H19 -171°; C3-C4-C6-O7 178°; C4-C6-O7-H21 -180°; hydrogen bond O5-H···O7 2.19 Å,1.22
5,C1-C2-C3-C4 -179°; C2-C3-C4-O5 -65°; C3-C4-O5-H19 60°; C3-C4-C6-O7 -65°; C4-C6-O7-H21 89°; hydrogen bond O7-H···O10 2.12 Å,1.65

### CCC[C@H](O)[C@@H](O)[C@@H]1CO1

conformer,shape,relative energy (kcal/mol)
1,C1-C2-C3-C4 -173°; C2-C3-C4-O5 66°; C3-C4-O5-H19 -172°; C3-C4-C6-O7 -180°; C4-C6-O7-H21 169°; hydrogen bond O5-H···O7 2.24 Å; hydrogen bond O7-H···O10 2.23 Å,0.00
2,C1-C2-C3-C4 175°; C2-C3-C4-O5 -169°; C3-C4-O5-H19 -71°; C3-C4-C6-O7 66°; C4-C6-O7-H21 161°; hydrogen bond O7-H···O10 2.16 Å,0.17
3,C1-C2-C3-C4 57°; C2-C3-C4-O5 -178°; C3-C4-O5-H19 -69°; C3-C4-C6-O7 63°; C4-C6-O7-H21 163°; hydrogen bond O7-H···O10 2.19 Å,0.62
4,C1-C2-C3-C4 -178°; C2-C3-C4-O5 -64°; C3-C4-O5-H19 68°; C3-C4-C6-O7 176°; C4-C6-O7-H21 -42°; hydrogen bond O7-H···O5 2.13 Å,1.19
5,C1-C2-C3-C4 69°; C2-C3-C4-O5 -73°; C3-C4-O5-H19 -168°; C3-C4-C6-O7 173°; C4-C6-O7-H21 165°; hydrogen bond O5-H···O7 2.13 Å; hydrogen bond O7-H···O10 2.16 Å,1.23

### Cc1ccc([C@](O)(C#N)CCO)cc1

conformer,shape,relative energy (kcal/mol)
1,C4-C5-C6-O7 -24°; C5-C6-O7-H20 162°; C5-C6-C10-C11 172°; C6-C10-C11-O12 59°; C10-C11-O12-H25 -167°; hydrogen bond O7-H···O12 1.89 Å,0.00
2,C4-C5-C6-O7 170°; C5-C6-O7-H20 88°; C5-C6-C10-C11 -57°; C6-C10-C11-O12 -62°; C10-C11-O12-H25 171°; hydrogen bond O7-H···O12 1.88 Å,1.78
3,C4-C5-C6-O7 171°; C5-C6-O7-H20 88°; C5-C6-C10-C11 -62°; C6-C10-C11-O12 -63°; C10-C11-O12-H25 -77°; hydrogen bond O7-H···O12 1.89 Å,2.31
4,C4-C5-C6-O7 -46°; C5-C6-O7-H20 -54°; C5-C6-C10-C11 58°; C6-C10-C11-O12 -81°; C10-C11-O12-H25 67°,2.54
5,C4-C5-C6-O7 -37°; C5-C6-O7-H20 -56°; C5-C6-C10-C11 174°; C6-C10-C11-O12 -84°; C10-C11-O12-H25 74°,2.72

### O=C(O)Cc1ccc(CCl)o1

conformer,shape,relative energy (kcal/mol)
1,O1-C2-O3-H12 0°; O1-C2-C4-C5 -7°; C2-C4-C5-C6 106°; C7-C8-C9-Cl10 104°,0.00
2,O1-C2-O3-H12 0°; O1-C2-C4-C5 0°; C2-C4-C5-C6 -1°; C7-C8-C9-Cl10 -104°,0.20
3,O1-C2-O3-H12 0°; O1-C2-C4-C5 9°; C2-C4-C5-C6 -108°; C7-C8-C9-Cl10 -5°,1.24